# Vibrations of C=C[C@H](OC=N)[S@@](C)=O, C5H9NO2S, calculated (isolated molecules, harmonic)

Vibrational wavenumbers, cm⁻¹: 42, 79, 94, 163, 178, 223, 242, 271, 304, 353, 381, 421, 495, 613, 698, 731, 761, 832, 952, 953, 956, 963, 1014, 1026, 1040, 1081, 1117, 1191, 1225, 1297, 1318, 1327, 1345, 1400, 1459, 1465, 1474, 1681, 1693, 3041, 3108, 3146, 3147, 3148, 3160, 3201, 3242, 3540
Zero-point energy: 368.4 kJ/mol
Entropy at 298.15 K (vibrations below 60 cm^-1 counted as 60): 419.3 J/(mol K)
Rotational constants (GHz): 1.657, 1.211, 0.933